**Bond dissociation enthalpies of 3-isopropenylpyridine, C=C(C)c1cccnc1, computed (gas phase, 298.15 K, machine-learned potential, ±0.02 eV)**

| bond | radicals formed | bond dissociation enthalpy (eV) |
| --- | --- | --- |
| C-H | [CH2]C(=C)c1cccnc1 + hydrogen atom, [H] | 3.828 |
| C-C | C=[C]c1cccnc1 + methyl radical, [CH3] | 4.061 |
| C-H | C=C(C)c1[c]nccc1 + hydrogen atom, [H] | 4.578 |
| C-H | C=C(C)c1cc[c]nc1 + hydrogen atom, [H] | 4.667 |
| C-H | C=C(C)c1[c]ccnc1 + hydrogen atom, [H] | 4.818 |
| C-H | [CH]=C(C)c1cccnc1 + hydrogen atom, [H] | 4.839 |
| C-H | C=C(C)c1c[c]cnc1 + hydrogen atom, [H] | 4.898 |
| C-C | C=[C]C + [c]1cccnc1 | 4.902 |